Tautomeric equilibria (computed, isolated molecules, 298.15 K, from a machine-learned potential, ±0.02 eV)

tautomer A,tautomer B,ΔH (A to B) (eV),ΔG (A to B) (eV),B at equilibrium (%)
O=C(O)N1CCC(Cl)CC1=O,O=C(O)N1CCC(Cl)C=C1O,0.715,0.706,<1
NCc1ccc2ccc(C(N)=O)cc2n1,N=C(O)c1ccc2ccc(CN)nc2c1,0.511,0.526,<1
CC(=O)Oc1cncc(Br)c1,C=C(O)Oc1cncc(Br)c1,1.065,1.083,<1
CSCNC(=O)NCC(C)=O,CSCNC(=O)NC=C(C)O,0.325,0.389,<1
CSCNC(=O)NCC(C)=O,CSCN=C(O)NC=C(C)O,1.065,1.113,<1
CSCNC(=O)NCC(C)=O,CSCN=C(O)NCC(C)=O,0.602,0.657,<1
CSCNC(=O)NCC(C)=O,C=C(O)CNC(O)=NCSC,1.046,1.106,<1